Calculated vibrations (isolated molecules, harmonic)

Cl[C@H]1NC[C@@H]2SCCCC[C@H]2N1, C8H15ClN2S

Harmonic vibrations (cm^-1): 70, 92, 152, 180, 208, 237, 242, 280, 311, 317, 342, 398, 452, 502, 519, 540, 569, 695, 744, 760, 792, 796, 847, 875, 884, 932, 956, 986, 1018, 1050, 1075, 1084, 1110, 1122, 1126, 1150, 1156, 1194, 1214, 1222, 1229, 1260, 1281, 1296, 1323, 1329, 1344, 1364, 1381, 1383, 1392, 1396, 1403, 1467, 1470, 1487, 1490, 1496, 1500, 1501, 2998, 3007, 3019, 3024, 3034, 3044, 3051, 3073, 3082, 3084, 3090, 3108, 3111, 3485, 3503
Zero-point energy: 614 kJ/mol
Entropy at 298.15 K (vibrations below 60 cm^-1 counted as 60): 438.1 J/(mol K)
Rotational constants (GHz): 1.560, 0.400, 0.335

Cl[C@H]1NC[C@@H]2SCCCC[C@@H]2N1, C8H15ClN2S

Harmonic vibrations (cm^-1): 70, 95, 134, 137, 216, 230, 239, 263, 289, 342, 370, 401, 465, 483, 510, 536, 598, 676, 685, 692, 729, 777, 828, 860, 908, 930, 950, 970, 996, 1020, 1047, 1068, 1108, 1118, 1129, 1143, 1195, 1212, 1224, 1246, 1265, 1276, 1283, 1286, 1312, 1336, 1349, 1356, 1381, 1394, 1403, 1408, 1466, 1482, 1483, 1496, 1498, 1501, 1514, 1545, 2968, 3002, 3022, 3024, 3032, 3034, 3068, 3070, 3079, 3084, 3098, 3117, 3195, 3581, 3590
Zero-point energy: 615 kJ/mol
Entropy at 298.15 K (vibrations below 60 cm^-1 counted as 60): 440.9 J/(mol K)
Rotational constants (GHz): 1.456, 0.463, 0.394